Conformers, computed (isolated molecules, atoms numbered as in the SMILES, hydrogens last, machine-learned potential, ±0.4 kJ/mol)

C/N=N/CC(F)F

| conformer | shape | relative energy (kJ/mol) |
| --- | --- | --- |
| 1 | N2-N3-C4-C5 -128°; N3-C4-C5-F6 -174° | 0.0 |
| 2 | N2-N3-C4-C5 135°; N3-C4-C5-F6 69° | 3.8 |
| 3 | N2-N3-C4-C5 -128°; N3-C4-C5-F6 58° | 6.4 |

C/N=N\CC(F)F

| conformer | shape | relative energy (kJ/mol) |
| --- | --- | --- |
| 1 | N2-N3-C4-C5 -173°; N3-C4-C5-F6 71° | 0.0 |
| 2 | N2-N3-C4-C5 110°; N3-C4-C5-F6 171° | 3.8 |

C=Cc1nnc(CCN2CCCOC2)s1

| conformer | shape | relative energy (kJ/mol) |
| --- | --- | --- |
| 1 | C1-C2-C3-N4 -178°; N5-C6-C7-C8 134°; C6-C7-C8-N9 66°; C7-C8-N9-C10 81°; C8 on N9 equatorial | 0.0 |
| 2 | C1-C2-C3-N4 180°; N5-C6-C7-C8 72°; C6-C7-C8-N9 -179°; C7-C8-N9-C10 160°; C8 on N9 equatorial | 10.1 |
| 3 | C1-C2-C3-N4 180°; N5-C6-C7-C8 46°; C6-C7-C8-N9 175°; C7-C8-N9-C10 73°; C8 on N9 equatorial | 10.1 |
| 4 | C1-C2-C3-N4 180°; N5-C6-C7-C8 88°; C6-C7-C8-N9 179°; C7-C8-N9-C10 -66°; C8 on N9 equatorial | 12.9 |
| 5 | C1-C2-C3-N4 1°; N5-C6-C7-C8 32°; C6-C7-C8-N9 87°; C7-C8-N9-C10 169°; C8 on N9 equatorial | 16.9 |

c1cc(CN[C@@H]2CCCOC2)co1

| conformer | shape | relative energy (kJ/mol) |
| --- | --- | --- |
| 1 | C2-C3-C4-N5 -51°; C3-C4-N5-C6 -69°; C4-N5-C6-C7 -71°; N5 on C6 equatorial | 0.0 |
| 2 | C2-C3-C4-N5 -82°; C3-C4-N5-C6 60°; C4-N5-C6-C7 -166°; N5 on C6 equatorial | 1.8 |
| 3 | C2-C3-C4-N5 157°; C3-C4-N5-C6 -94°; C4-N5-C6-C7 -165°; N5 on C6 equatorial | 3.7 |
| 4 | C2-C3-C4-N5 59°; C3-C4-N5-C6 169°; C4-N5-C6-C7 -171°; N5 on C6 axial | 5.3 |
| 5 | C2-C3-C4-N5 57°; C3-C4-N5-C6 178°; C4-N5-C6-C7 69°; N5 on C6 equatorial | 7.8 |